Reaction enthalpies from bond strengths (computed, gas phase, 298.15 K, bond dissociation enthalpies in kcal/mol, ±0.5 kcal/mol)

CSc1cccc(S(=O)(=O)NCC(N)=O)c1 + CCl → CNC(=O)CNS(=O)(=O)c1cccc(SC)c1 + Cl; broken N-H in CSc1cccc(S(=O)(=O)NCC(N)=O)c1 112.5, C-Cl in CCl 83.6; formed N-C in CNC(=O)CNS(=O)(=O)c1cccc(SC)c1 95.8, H-Cl in Cl 103.0; ΔH 196.1 - 198.8 = -2.7 kcal/mol

C=C(c1ccncc1)C1CO1 + Br → C=C(Br)C1CO1 + c1ccncc1; broken C-C in C=C(c1ccncc1)C1CO1 113.8, Br-H in Br 87.2; formed C-Br in C=C(Br)C1CO1 79.4, C-H in c1ccncc1 111.9; ΔH 201.0 - 191.3 = 9.7 kcal/mol

SC1=CC1 + C → CSC1=CC1 + [H][H]; broken S-H in SC1=CC1 79.6, C-H in C 104.7; formed S-C in CSC1=CC1 67.8, H-H in [H][H] 104.1; ΔH 184.3 - 171.9 = 12.4 kcal/mol